**Conformers, calculated (isolated molecules, atoms numbered as in the SMILES, hydrogens last, from a machine-learned potential, ±0.4 kJ/mol)**

**CC(=O)N(C=O)[C@H]1CC[C@@H](C)[C@H](/C=N/O)N1C(=O)O**

conformer,shape,energy above the lowest (kJ/mol)
1,C1-C2-N4-C5 -3°; C2-N4-C5-O6 13°; C2-N4-C7-C8 -68°; C10-C12-C13-N14 -116°; C13-N14-O15-H35 178°,0.00
2,C1-C2-N4-C5 8°; C2-N4-C5-O6 172°; C2-N4-C7-C8 -69°; C10-C12-C13-N14 124°; C13-N14-O15-H35 -180°,2.48
3,C1-C2-N4-C5 -14°; C2-N4-C5-O6 -174°; C2-N4-C7-C8 105°; C10-C12-C13-N14 0°; C13-N14-O15-H35 -180°,4.09
4,C1-C2-N4-C5 -15°; C2-N4-C5-O6 -176°; C2-N4-C7-C8 110°; C10-C12-C13-N14 122°; C13-N14-O15-H35 -179°,4.22
5,C1-C2-N4-C5 -3°; C2-N4-C5-O6 12°; C2-N4-C7-C8 -77°; C10-C12-C13-N14 99°; C13-N14-O15-H35 -178°,4.82

**CN(C)[C@H]1C(=O)NC(=O)[C@@H]1C1CCC1**

conformer,shape,energy above the lowest (kJ/mol)
1,C1-N2-C4-C5 -48°; C8-C10-C11-C12 -171°,0.00
2,C1-N2-C4-C5 -47°; C8-C10-C11-C12 -48°,0.40
3,C1-N2-C4-C5 79°; C8-C10-C11-C12 176°,0.41
4,C1-N2-C4-C5 -46°; C8-C10-C11-C12 -67°,4.55
5,C1-N2-C4-C5 -61°; C8-C10-C11-C12 172°,6.96

**CCSc1nnnc(N)c1C**

conformer,shape,energy above the lowest (kJ/mol)
1,C1-C2-S3-C4 77°; C2-S3-C4-N5 5°; N7-C8-N9-H17 156°,0.00
2,C1-C2-S3-C4 -79°; C2-S3-C4-N5 -1°; N7-C8-N9-H17 14°,0.31
3,C1-C2-S3-C4 -179°; C2-S3-C4-N5 3°; N7-C8-N9-H17 156°,2.86

**CC(=O)COC(=O)c1cccc(C(=O)O)c1**

conformer,shape,energy above the lowest (kJ/mol)
1,C1-C2-C4-O5 172°; C2-C4-O5-C6 -72°; C4-O5-C6-O7 -6°; O5-C6-C8-C9 177°; C11-C12-C13-O14 0°,0.00
2,C1-C2-C4-O5 172°; C2-C4-O5-C6 -71°; C4-O5-C6-O7 -6°; O5-C6-C8-C9 -179°; C11-C12-C13-O14 -180°,0.50
3,C1-C2-C4-O5 -4°; C2-C4-O5-C6 -80°; C4-O5-C6-O7 2°; O5-C6-C8-C9 -178°; C11-C12-C13-O14 0°,0.93
4,C1-C2-C4-O5 -4°; C2-C4-O5-C6 -79°; C4-O5-C6-O7 3°; O5-C6-C8-C9 3°; C11-C12-C13-O14 -1°,1.77
5,C1-C2-C4-O5 -170°; C2-C4-O5-C6 72°; C4-O5-C6-O7 6°; O5-C6-C8-C9 8°; C11-C12-C13-O14 -179°,2.03